**Vibrations (computed, isolated molecules, harmonic)**

CC(=O)CCSC(C)=O, C6H10O2S:

Vibrational wavenumbers, cm⁻¹: 35, 46, 54, 73, 116, 121, 164, 282, 294, 375, 430, 469, 495, 543, 596, 636, 699, 752, 848, 915, 977, 997, 1025, 1031, 1079, 1151, 1184, 1207, 1250, 1325, 1383, 1394, 1406, 1441, 1458, 1474, 1478, 1484, 1486, 1736, 1776, 3026, 3043, 3055, 3084, 3092, 3114, 3139, 3152, 3153, 3164
Zero-point energy: 399.0 kJ/mol
Entropy at 298.15 K (vibrations below 60 cm^-1 counted as 60): 444.7 J/(mol K)
Rotational constants (GHz): 2.636, 0.727, 0.692

FC(F)(F)/N=C/C=C\c1ccco1, C8H6F3NO:

Vibrational wavenumbers, cm⁻¹: 22, 46, 67, 100, 161, 177, 232, 273, 360, 434, 442, 485, 562, 602, 624, 628, 679, 703, 759, 764, 801, 842, 890, 893, 902, 945, 1000, 1031, 1036, 1102, 1110, 1185, 1200, 1233, 1242, 1250, 1264, 1321, 1377, 1432, 1434, 1526, 1593, 1675, 1688, 3167, 3177, 3201, 3260, 3272, 3294
Zero-point energy: 343.7 kJ/mol
Entropy at 298.15 K (vibrations below 60 cm^-1 counted as 60): 444.8 J/(mol K)
Rotational constants (GHz): 2.008, 0.338, 0.304